## Conformers (computed, isolated molecules, atoms numbered as in the SMILES, hydrogens last, from a machine-learned potential, ±0.4 kJ/mol)

### C#CCOC(=O)[C@@]12CCC[C@H]1CC[C@H]2F

| conformer | shape | energy above the lowest (kJ/mol) |
| --- | --- | --- |
| 1 | C2-C3-O4-C5 80°; C3-O4-C5-O6 4°; O4-C5-C7-C8 0° | 0.00 |
| 2 | C2-C3-O4-C5 179°; C3-O4-C5-O6 0°; O4-C5-C7-C8 0° | 0.84 |
| 3 | C2-C3-O4-C5 81°; C3-O4-C5-O6 2°; O4-C5-C7-C8 32° | 0.85 |

### C=C[C@@H](N/C=C/COC)C(=C)C

| conformer | shape | energy above the lowest (kJ/mol) |
| --- | --- | --- |
| 1 | C1-C2-C3-N4 8°; C2-C3-N4-C5 -175°; C3-N4-C5-C6 -146°; C5-C6-C7-O8 113°; C6-C7-O8-C9 -68° | 0.00 |
| 2 | C1-C2-C3-N4 116°; C2-C3-N4-C5 -167°; C3-N4-C5-C6 -13°; C5-C6-C7-O8 112°; C6-C7-O8-C9 176° | 0.28 |
| 3 | C1-C2-C3-N4 124°; C2-C3-N4-C5 -168°; C3-N4-C5-C6 149°; C5-C6-C7-O8 119°; C6-C7-O8-C9 -69° | 1.54 |
| 4 | C1-C2-C3-N4 142°; C2-C3-N4-C5 -77°; C3-N4-C5-C6 15°; C5-C6-C7-O8 118°; C6-C7-O8-C9 -68° | 2.22 |
| 5 | C1-C2-C3-N4 123°; C2-C3-N4-C5 -177°; C3-N4-C5-C6 148°; C5-C6-C7-O8 117°; C6-C7-O8-C9 177° | 2.92 |

### C=C[C@@H](N/C=C\COC)C(=C)C

| conformer | shape | energy above the lowest (kJ/mol) |
| --- | --- | --- |
| 1 | C1-C2-C3-N4 -12°; C2-C3-N4-C5 -179°; C3-N4-C5-C6 158°; C5-C6-C7-O8 -43°; C6-C7-O8-C9 -66°; hydrogen bond N4-H···O8 2.10 Å | 0.00 |
| 2 | C1-C2-C3-N4 -4°; C2-C3-N4-C5 -75°; C3-N4-C5-C6 158°; C5-C6-C7-O8 -50°; C6-C7-O8-C9 -180°; hydrogen bond N4-H···O8 2.17 Å | 0.77 |
| 3 | C1-C2-C3-N4 124°; C2-C3-N4-C5 -169°; C3-N4-C5-C6 156°; C5-C6-C7-O8 -43°; C6-C7-O8-C9 -66°; hydrogen bond N4-H···O8 2.10 Å | 2.26 |
| 4 | C1-C2-C3-N4 -12°; C2-C3-N4-C5 -178°; C3-N4-C5-C6 159°; C5-C6-C7-O8 -47°; C6-C7-O8-C9 178°; hydrogen bond N4-H···O8 2.09 Å | 2.68 |
| 5 | C1-C2-C3-N4 127°; C2-C3-N4-C5 -62°; C3-N4-C5-C6 -154°; C5-C6-C7-O8 42°; C6-C7-O8-C9 66°; hydrogen bond N4-H···O8 2.10 Å | 3.56 |

### COCOC(=O)c1cccc(C(N)=O)c1

| conformer | shape | energy above the lowest (kJ/mol) |
| --- | --- | --- |
| 1 | C1-O2-C3-O4 68°; O2-C3-O4-C5 85°; C3-O4-C5-O6 5°; O4-C5-C7-C8 1°; C10-C11-C12-N13 167° | 0.00 |
| 2 | C1-O2-C3-O4 71°; O2-C3-O4-C5 178°; C3-O4-C5-O6 0°; O4-C5-C7-C8 3°; C10-C11-C12-N13 167° | 1.15 |
| 3 | C1-O2-C3-O4 72°; O2-C3-O4-C5 -179°; C3-O4-C5-O6 0°; O4-C5-C7-C8 -178°; C10-C11-C12-N13 -161° | 1.81 |
| 4 | C1-O2-C3-O4 -73°; O2-C3-O4-C5 141°; C3-O4-C5-O6 4°; O4-C5-C7-C8 -178°; C10-C11-C12-N13 164° | 3.33 |
| 5 | C1-O2-C3-O4 -70°; O2-C3-O4-C5 -178°; C3-O4-C5-O6 0°; O4-C5-C7-C8 -178°; C10-C11-C12-N13 -20° | 4.18 |

### C[S@@](=O)[C@@H]1COC(=O)[C@H]1C1CCC1

| conformer | shape | energy above the lowest (kJ/mol) |
| --- | --- | --- |
| 1 | C1-S2-C4-C5 -58°; C7-C9-C10-C11 -172° | 0.00 |
| 2 | C1-S2-C4-C5 59°; C7-C9-C10-C11 -173° | 0.40 |
| 3 | C1-S2-C4-C5 59°; C7-C9-C10-C11 -58° | 0.55 |
| 4 | C1-S2-C4-C5 -61°; C7-C9-C10-C11 -59° | 0.55 |
| 5 | C1-S2-C4-C5 60°; C7-C9-C10-C11 -72° | 1.38 |

### C[S@@](=O)[C@H]1COC(=O)[C@@H]1C1CCC1

| conformer | shape | energy above the lowest (kJ/mol) |
| --- | --- | --- |
| 1 | C1-S2-C4-C5 -58°; C7-C9-C10-C11 69° | 0.00 |
| 2 | C1-S2-C4-C5 -58°; C7-C9-C10-C11 72° | 1.85 |
| 3 | C1-S2-C4-C5 179°; C7-C9-C10-C11 62° | 5.54 |
| 4 | C1-S2-C4-C5 68°; C7-C9-C10-C11 60° | 5.63 |
| 5 | C1-S2-C4-C5 79°; C7-C9-C10-C11 69° | 6.08 |